**Tautomers (computed, gas phase, 298.15 K, machine-learned potential, ±2 kJ/mol)**

{"tautomer_a": "C=C(O)c1cccc(SC)c1SC", "tautomer_b": "CSc1cccc(C(C)=O)c1SC", "delta_h_a_to_b_kj_per_mol": -47.5, "delta_g_a_to_b_kj_per_mol": -52.5}